Enthalpies of isomers, calculated (gas phase, 298.15 K):

**C12H12O4 (±1.1 kJ/mol)**

isomer: relative enthalpy (kJ/mol)
COC(=O)COC(=O)/C=C\c1ccccc1: 18
COC(=O)COC(=O)/C=C/c1ccccc1: 0

**C15H15NO2 (±3 kJ/mol)**

CCCOc1c(CO)cc(C#N)c2ccccc12: 75
O=C(c1cccc2cnccc12)[C@@H]1CCCCO1: 67
CCOc1ccccc1C(=O)Nc1ccccc1: 12
CC(=O)Nc1cccc(Oc2ccccc2C)c1: 4
O=C(Oc1ccc2cccnc2c1)C1CCCC1: 1
O=C(O)[C@@H]1CCc2[nH]c(Cc3ccccc3)cc21: 0

**C5H3F3O (±1.7 kJ/mol)**

O=CCC#CC(F)(F)F: 100
O=CC=C=CC(F)(F)F: 70
O=C=C/C=C/C(F)(F)F: 0

**C10H18O2 (±0.9 kJ/mol)**

COC(=O)[C@@H]1CCC[C@@H](C)[C@@H]1C: 7
COC(=O)[C@@H]1CCC[C@@H](C)[C@H]1C: 7
COC(=O)[C@@H]1CCC[C@H](C)[C@@H]1C: 6
COC(=O)[C@@H]1CCC[C@H](C)[C@H]1C: 0

**C9H6ClNO2 (±2 kJ/mol)**

Clc1cc(Oc2ccccc2)no1: 244
Clc1cc(Oc2ccccc2)on1: 238
Oc1cc(-c2ccc(Cl)cc2)no1: 165
COC(=O)c1ccc(Cl)c(C#N)c1: 43
NC(=O)c1ccc2cc(Cl)oc2c1: 16
NC(=O)c1cc2ccc(Cl)cc2o1: 0

**C16H28N2O (±1.2 kJ/mol)**

C1CC[C@@H](NC[C@]23CCCC[C@@H]2[C@@H]2NCC[C@@H]23)OC1: 79
C1CC[C@@H](NC[C@@]23CCCC[C@H]2[C@@H]2NCC[C@@H]23)OC1: 48
C1CC[C@@H](NC[C@@]23CCCC[C@@H]2[C@H]2NCC[C@H]23)OC1: 0

**C10H14O2 (±0.9 kJ/mol)**

C=C/C=C(/COC)C(=O)C1CC1: 6
C=C/C=C(\COC)C(=O)C1CC1: 0

**C8H12O2 (±0.8 kJ/mol)**

C/C=C\C(=O)CCC(C)=O: 9
C/C=C/C(=O)CCC(C)=O: 0